# Geometry (calculated, gas phase, Å, at the energy minimum)

23
C8H12ClNO
C -2.692 -3.854 -0.815
H -0.186 -2.514 1.056
H 1.105 -0.685 1.619
H -1.704 -0.783 -0.727
C -2.416 -2.723 -0.174
C 1.922 3.999 0.523
H -3.017 -2.414 0.674
C 1.019 2.870 0.095
H 2.164 1.346 1.058
H 2.137 3.903 1.588
N -0.461 -1.636 0.647
Cl -0.400 -2.248 -1.999
H -3.520 -4.470 -0.496
H 2.417 1.493 -0.663
C 0.494 -0.621 0.727
H 2.874 3.948 -0.005
C 0.657 0.387 -0.133
H 0.066 0.452 -1.035
O -0.125 3.060 -0.250
C 1.639 1.483 0.109
H -2.109 -4.180 -1.663
C -1.304 -1.763 -0.475
H 1.438 4.952 0.335
SMILES: C=C[C@H](Cl)N/C=C/CC(C)=O

7
CH5P
H 0.335 1.151 1.386
H -0.103 -1.282 0.366
P 0.399 1.123 -0.025
H -1.533 -0.343 -0.097
H -0.350 -0.789 -1.317
C -0.470 -0.488 -0.278
H 1.722 0.628 -0.035
SMILES: CP

32
C10H19NO2
H 2.803 0.742 2.773
H 1.406 1.144 -0.696
H -0.893 0.244 -3.151
H -3.107 -0.516 -0.213
H -3.908 0.706 -3.739
N 0.362 -0.091 3.092
H 3.106 -1.774 0.866
H -0.421 0.370 3.536
H 3.814 0.578 1.327
C 2.152 -1.545 1.343
C 0.399 0.255 1.678
C -2.266 -0.236 -0.847
C 1.779 -0.091 1.058
H -1.665 1.841 -3.561
C -3.114 0.187 -3.226
H -3.137 1.639 -1.556
C 1.754 0.139 -0.452
C -1.776 0.865 -3.117
C -0.722 -0.424 0.909
O -1.254 0.377 -0.024
H 1.102 -0.575 -0.959
C -2.653 0.739 -1.906
H -1.857 -1.148 -1.285
H 2.619 1.874 1.425
O -1.091 -1.558 1.103
H 0.259 1.332 1.579
H 1.403 -2.235 0.957
H 2.759 0.016 -0.856
H -3.125 -0.887 -3.340
H 0.189 -1.086 3.180
H 2.267 -1.717 2.413
C 2.817 0.834 1.689
SMILES: CC(C)(C)[C@H](N)C(=O)OCC1CC1

30
C13H14O3
O -1.620 3.183 2.266
C 1.770 -1.295 -2.673
H 2.471 -2.851 -3.987
H -3.208 4.275 3.036
H 2.240 -3.375 -2.321
H 3.123 0.278 -2.025
C -2.044 1.961 2.631
O 0.670 0.165 -1.086
H -1.697 5.154 2.669
H -1.814 4.109 4.114
C -0.539 -1.225 0.238
H -2.551 -0.596 2.880
C -1.494 0.888 1.767
C -1.878 -0.434 2.052
H 3.608 -1.348 -1.535
C 3.164 -0.762 -2.341
H -1.712 -2.508 1.526
H 1.362 -0.694 -3.491
C 0.152 -2.006 -0.752
H 3.812 -0.834 -3.214
C -2.123 4.246 3.081
H 0.127 -3.073 -0.882
C -0.179 0.101 -0.020
C 1.828 -2.751 -3.114
C -0.630 1.180 0.714
H -0.332 2.193 0.491
C 0.854 -1.129 -1.511
H 0.841 -3.132 -3.373
C -1.410 -1.496 1.298
O -2.789 1.776 3.563
SMILES: COC(=O)c1ccc2cc(C(C)C)oc2c1

24
C11H11NO
H -3.894 0.742 -0.326
H 1.353 2.191 0.294
C 2.349 -3.121 -1.288
C 1.356 0.347 -0.733
H 0.185 -1.370 -0.066
O 2.520 0.461 -1.395
C -0.685 1.294 1.741
H 0.216 1.451 2.321
H 3.272 -3.316 -1.827
H -1.919 0.973 3.465
H -3.981 0.613 2.144
H 1.523 -3.588 -1.821
C -0.627 1.368 0.351
H 2.413 -3.577 -0.302
C 0.681 1.620 -0.349
C -1.793 1.166 -0.385
N 3.010 -0.820 -1.670
C -3.046 0.822 1.644
H 0.523 2.216 -1.250
C 2.133 -1.652 -1.171
H -1.756 1.220 -1.465
C -1.887 1.024 2.386
C 1.049 -0.960 -0.557
C -2.996 0.895 0.256
SMILES: Cc1cc(Cc2ccccc2)on1